**Conformers (calculated, gas phase, atoms numbered as in the SMILES, hydrogens last, machine-learned potential, ±0.004 eV)**

O=S(=O)(c1nnno1)c1[nH]nc(F)c1F:

conformer,shape,energy above the lowest (eV)
1,O1-S2-C4-N5 119°; O1-S2-C9-N10 147°,0.000
2,O1-S2-C4-N5 -47°; O1-S2-C9-N10 -148°,0.062

O=S(=O)(c1nnno1)c1snc(CO)c1O:

conformer,shape,energy above the lowest (eV)
1,O1-S2-C4-N5 109°; O1-S2-C9-S10 167°; N11-C12-C13-O14 1°; C12-C13-O14-H19 -2°; C12-C15-O16-H20 -174°; hydrogen bond O14-H···N11 2.12 Å; hydrogen bond O16-H···O1 1.95 Å,0.000
2,O1-S2-C4-N5 -105°; O1-S2-C9-S10 -168°; N11-C12-C13-O14 -126°; C12-C13-O14-H19 -66°; C12-C15-O16-H20 175°; hydrogen bond O16-H···O1 1.94 Å,0.016
3,O1-S2-C4-N5 109°; O1-S2-C9-S10 -6°; N11-C12-C13-O14 -146°; C12-C13-O14-H19 77°; C12-C15-O16-H20 -13°; hydrogen bond O16-H···O14 1.92 Å,0.038
4,O1-S2-C4-N5 -122°; O1-S2-C9-S10 -140°; N11-C12-C13-O14 148°; C12-C13-O14-H19 -78°; C12-C15-O16-H20 13°; hydrogen bond O16-H···O14 1.93 Å,0.050
5,O1-S2-C4-N5 107°; O1-S2-C9-S10 168°; N11-C12-C13-O14 -105°; C12-C13-O14-H19 -164°; C12-C15-O16-H20 -175°; hydrogen bond O16-H···O1 1.95 Å,0.084